A distorted molecule, calculated positions (Å), displacements from the relaxed shape (Å), forces (kJ/mol/Å, ±0.9) and work on the way back, half of force times distance (kJ/mol). Atoms in the order of the SMILES, hydrogens last

N#CCOS(=O)(=O)c1ccccc1

20
positions, displacements, forces, work
N 2.148 0.984 1.499 -0.010 -0.009 -0.050 18.2 40.2 55.1 1.6
C 2.053 1.618 0.532 0.094 0.199 0.039 84.9 -471.8 1031.7 22.8
C 1.887 1.975 -0.642 0.159 0.005 0.208 -281.5 360.8 -1414.8 168.6
O 0.226 2.152 -1.091 -0.111 0.069 0.048 79.1 -43.3 66.8 4.3
S -0.570 0.907 -1.725 -0.175 0.091 0.076 3859.6 -1222.8 550.7 372.4
O -1.664 1.207 -2.091 -0.023 -0.133 0.128 -3007.3 870.3 -955.1 84.4
O 0.559 0.197 -2.747 0.039 -0.013 -0.037 -442.1 313.7 321.3 16.6
C -0.413 -0.280 -0.461 0.211 -0.029 -0.028 -599.2 273.1 225.0 70.3
C -1.528 0.164 0.502 0.028 0.061 -0.037 204.2 -468.2 106.7 13.4
C -1.877 -0.711 1.513 -0.161 0.011 -0.129 375.4 -39.7 121.5 38.3
C -0.797 -1.916 1.819 0.158 -0.033 0.059 -1128.0 639.9 735.5 78.0
C -0.223 -2.267 0.842 -0.188 -0.038 0.066 929.7 -358.9 -1111.8 117.3
C 0.040 -1.536 -0.381 -0.099 -0.128 -0.049 -229.7 254.2 240.8 10.8
H 2.299 1.243 -1.534 0.076 -0.108 0.064 -110.2 171.7 213.5 6.6
H 2.071 3.049 -0.853 -0.053 0.070 0.041 23.8 -81.1 -8.8 3.6
H -2.059 1.032 0.465 0.084 0.029 0.042 -104.0 232.1 -63.9 2.3
H -2.473 -0.341 2.353 -0.041 0.123 -0.054 -22.9 -46.8 -47.2 1.1
H -1.107 -2.529 2.610 -0.024 -0.007 -0.013 45.9 -49.9 139.8 1.3
H 0.569 -2.975 0.826 0.021 0.157 -0.046 -0.3 -162.5 68.3 14.3
H 0.761 -1.582 -1.059 -0.085 0.072 0.050 304.3 -211.2 -275.0 27.4

Sum of the work: 1055.6 kJ/mol. Energy above the relaxed shape: 1033.0 kJ/mol